Electron affinities of radicals (computed, gas phase, 298.15 K, from a machine-learned potential, ±2 kJ/mol)

radical                     anion                        electron affinity (kJ/mol)
[NH]c1ccc2cccc(C(=O)O)c2c1  [NH-]c1ccc2cccc(C(=O)O)c2c1  212.4
Nc1ccc2cccc(C([O])=O)c2c1   Nc1ccc2cccc(C(=O)[O-])c2c1   343.9